## Geometry, computed (isolated molecules, Å, at the energy minimum)

23
C8H12O3
H 2.79 -1.49 0.79
H 2.00 3.27 0.85
H 1.62 1.11 2.07
C 1.54 -0.16 0.27
H -1.25 -2.16 -1.02
O 2.85 -0.63 0.36
H -3.18 0.14 -0.31
C -2.70 -0.50 -1.04
C -0.90 -0.94 0.78
C 1.65 2.41 0.30
H -1.01 0.91 -1.28
H -1.11 0.09 1.06
C -1.40 -0.04 -1.62
H -1.39 -1.61 1.48
C 1.42 1.15 1.00
H -3.38 -1.06 -1.67
H -1.19 -0.28 -2.66
C -1.42 -1.17 -0.63
C 0.58 -1.20 0.85
H 1.89 2.37 -0.76
H 1.26 0.01 -0.78
O 0.32 1.98 0.63
O 1.04 -2.21 1.32

Structure: O=C(CC1CC1)[C@H](O)[C@H]1CO1

18
C6H9ClO2
H 2.53 0.02 0.72
H -0.31 1.09 1.59
O -2.24 -1.20 0.59
C -1.43 -0.34 0.35
H 1.79 -1.17 -2.04
H -2.70 -0.10 2.22
C -0.55 -0.36 -0.87
H -0.46 -1.40 -1.18
C 0.81 0.26 -0.67
H -1.09 0.17 -1.67
O -2.06 0.59 2.45
H 1.58 -1.50 0.43
C 1.98 -0.32 -1.40
H 0.82 1.34 -0.54
Cl -1.95 2.26 0.38
C -1.33 0.83 1.33
C 1.85 -0.52 0.08
H 2.74 0.36 -1.76

Structure: O=C(CC1CC1)[C@H](O)Cl

19
C6H10O3
H 0.95 2.68 1.41
O -0.76 0.92 -1.56
H -0.99 -2.19 -1.64
H 0.68 -0.01 2.94
C 0.25 0.92 2.59
H -0.58 -0.09 -3.31
C -0.33 -1.37 -1.94
H -1.25 1.57 1.10
O 1.02 -1.73 -1.73
O -0.61 -1.06 -3.25
H 1.80 1.13 1.00
H 0.47 -0.95 0.63
H -1.27 -0.99 0.74
C -0.54 -0.15 -1.04
C -0.43 -0.36 0.45
C -0.39 0.92 1.23
C 0.93 1.61 1.43
H 1.24 -2.39 -2.40
H -0.18 1.54 3.35

Structure: O=C(CC1CC1)C(O)O